**Computed bond dissociation enthalpy by substituent (isolated molecules, 298.15 K, ±0.6 kcal/mol)**

substituent	molecule	product	bond dissociation enthalpy (kcal/mol)
dimethylamino	CN(C)c1nc(-c2ccccc2)co1	CN(C)c1nc(-c2ccccc2)[c]o1 + [H]	117.5
ethyl	CCc1nc(-c2ccccc2)co1	CCc1nc(-c2ccccc2)[c]o1 + [H]	120.4
isopropyl	CC(C)c1nc(-c2ccccc2)co1	CC(C)c1nc(-c2ccccc2)[c]o1 + [H]	120.5
tert-butyl	CC(C)(C)c1nc(-c2ccccc2)co1	CC(C)(C)c1nc(-c2ccccc2)[c]o1 + [H]	120.5
aminomethyl	NCc1nc(-c2ccccc2)co1	NCc1nc(-c2ccccc2)[c]o1 + [H]	120.6
benzyl	c1ccc(Cc2nc(-c3ccccc3)co2)cc1	[c]1oc(Cc2ccccc2)nc1-c1ccccc1 + [H]	120.7
methyl	Cc1nc(-c2ccccc2)co1	Cc1nc(-c2ccccc2)[c]o1 + [H]	120.7
vinyl	C=Cc1nc(-c2ccccc2)co1	C=Cc1nc(-c2ccccc2)[c]o1 + [H]	120.7
ethynyl	C#Cc1nc(-c2ccccc2)co1	C#Cc1nc(-c2ccccc2)[c]o1 + [H]	120.8
acetyl	CC(=O)c1nc(-c2ccccc2)co1	CC(=O)c1nc(-c2ccccc2)[c]o1 + [H]	120.8
phenyl	c1ccc(-c2coc(-c3ccccc3)n2)cc1	[c]1oc(-c2ccccc2)nc1-c1ccccc1 + [H]	120.9
formyl	O=Cc1nc(-c2ccccc2)co1	O=Cc1nc(-c2ccccc2)[c]o1 + [H]	120.9
cyclopropyl	c1ccc(-c2coc(C3CC3)n2)cc1	[c]1oc(C2CC2)nc1-c1ccccc1 + [H]	120.9
methoxycarbonyl	COC(=O)c1nc(-c2ccccc2)co1	COC(=O)c1nc(-c2ccccc2)[c]o1 + [H]	121.0
H	c1ccc(-c2cocn2)cc1	[c]1ocnc1-c1ccccc1 + [H]	121.1
methylthio	CSc1nc(-c2ccccc2)co1	CSc1nc(-c2ccccc2)[c]o1 + [H]	121.2
acetoxy	CC(=O)Oc1nc(-c2ccccc2)co1	CC(=O)Oc1nc(-c2ccccc2)[c]o1 + [H]	121.3
hydroxymethyl	OCc1nc(-c2ccccc2)co1	OCc1nc(-c2ccccc2)[c]o1 + [H]	121.3
carbamoyl	NC(=O)c1nc(-c2ccccc2)co1	NC(=O)c1nc(-c2ccccc2)[c]o1 + [H]	121.3
bromo	Brc1nc(-c2ccccc2)co1	Brc1nc(-c2ccccc2)[c]o1 + [H]	121.3
chloro	Clc1nc(-c2ccccc2)co1	Clc1nc(-c2ccccc2)[c]o1 + [H]	121.4
amino	Nc1nc(-c2ccccc2)co1	Nc1nc(-c2ccccc2)[c]o1 + [H]	121.4
methoxy	COc1nc(-c2ccccc2)co1	COc1nc(-c2ccccc2)[c]o1 + [H]	121.4
mercapto	Sc1nc(-c2ccccc2)co1	Sc1nc(-c2ccccc2)[c]o1 + [H]	121.5
cyano	N#Cc1nc(-c2ccccc2)co1	N#Cc1nc(-c2ccccc2)[c]o1 + [H]	121.6
carboxy	O=C(O)c1nc(-c2ccccc2)co1	O=C(O)c1nc(-c2ccccc2)[c]o1 + [H]	121.6
trifluoromethyl	FC(F)(F)c1nc(-c2ccccc2)co1	FC(F)(F)c1nc(-c2ccccc2)[c]o1 + [H]	121.6
methylsulfonyl	CS(=O)(=O)c1nc(-c2ccccc2)co1	CS(=O)(=O)c1nc(-c2ccccc2)[c]o1 + [H]	121.7
nitro	O=[N+]([O-])c1nc(-c2ccccc2)co1	O=[N+]([O-])c1nc(-c2ccccc2)[c]o1 + [H]	121.7
hydroxy	Oc1nc(-c2ccccc2)co1	Oc1nc(-c2ccccc2)[c]o1 + [H]	121.8
acetamido	CC(=O)Nc1nc(-c2ccccc2)co1	CC(=O)Nc1nc(-c2ccccc2)[c]o1 + [H]	121.9
fluoro	Fc1nc(-c2ccccc2)co1	Fc1nc(-c2ccccc2)[c]o1 + [H]	121.9